## Conformers of CCO[C@H]1CCC[C@@H]2S[C@H](NC)[C@H](S[C@@H]3CC[C@@H](OCC)CC3)[C@H]12, computed (gas phase, atoms numbered as in the SMILES, hydrogens last, from a machine-learned potential, ±0.1 kcal/mol)

| conformer | shape | relative energy (kcal/mol) |
| --- | --- | --- |
| 1 | C1-C2-O3-C4 165°; C2-O3-C4-C5 66°; S9-C10-N11-C12 61°; C10-C13-S14-C15 118°; C13-S14-C15-C16 -69° | 0.00 |
| 2 | C1-C2-O3-C4 177°; C2-O3-C4-C5 154°; S9-C10-N11-C12 55°; C10-C13-S14-C15 70°; C13-S14-C15-C16 49° | 2.17 |
| 3 | C1-C2-O3-C4 85°; C2-O3-C4-C5 77°; S9-C10-N11-C12 161°; C10-C13-S14-C15 93°; C13-S14-C15-C16 -166° | 5.12 |
| 4 | C1-C2-O3-C4 178°; C2-O3-C4-C5 154°; S9-C10-N11-C12 73°; C10-C13-S14-C15 68°; C13-S14-C15-C16 -97° | 5.51 |